Bond strengths (calculated, gas phase, 298.15 K, from a machine-learned potential, ±0.5 kcal/mol):

CC(=O)CNC(=O)CN:

bond: radicals formed; bond dissociation enthalpy (kcal/mol)
C-C: [CH3] + NCC(=O)NC[C]=O; 86.1
C-C: C[C]=O + [CH2]NC(=O)CN; 77.3
C-N: [CH2]C(C)=O + [NH]C(=O)CN; 92.5
C-N: CC(=O)C[NH] + NC[C]=O; 98.1
C-C: CC(=O)CN[C]=O + [CH2]N; 82.5
C-N: [CH2]C(=O)NCC(C)=O + [NH2]; 83.4
C-H: [CH2]C(=O)CNC(=O)CN + [H]; 96.3
C-H: CC(=O)[CH]NC(=O)CN + [H]; 81.2
N-H: CC(=O)C[N]C(=O)CN + [H]; 111.1
C-H: CC(=O)CNC(=O)[CH]N + [H]; 82.4
N-H: CC(=O)CNC(=O)C[NH] + [H]; 99.8

CC(N)C(=O)NCBr:

C-C: [CH3] + N[CH]C(=O)NCBr; 78.0
C-N: C[CH]C(=O)NCBr + [NH2]; 82.2
C-C: C[CH]N + O=[C]NCBr; 84.8
C-N: CC(N)[C]=O + [NH]CBr; 98.3
C-N: CC(N)C([NH])=O + [CH2]Br; 98.4
C-Br: [CH2]NC(=O)C(C)N + [Br]; 64.4
C-H: [CH2]C(N)C(=O)NCBr + [H]; 102.4
C-H: C[C](N)C(=O)NCBr + [H]; 81.8
N-H: CC([NH])C(=O)NCBr + [H]; 100.9
N-H: CC(N)C(=O)[N]CBr + [H]; 110.8
C-H: CC(N)C(=O)N[CH]Br + [H]; 95.8

CC(N)C(=O)NCCO:

C-C: [CH3] + N[CH]C(=O)NCCO; 78.6
C-N: C[CH]C(=O)NCCO + [NH2]; 82.6
C-C: C[CH]N + O=[C]NCCO; 84.2
C-N: CC(N)[C]=O + [NH]CCO; 98.8
C-N: CC(N)C([NH])=O + [CH2]CO; 100.7
C-C: [CH2]NC(=O)C(C)N + [CH2]O; 82.3
C-O: [CH2]CNC(=O)C(C)N + [OH]; 97.3
C-H: [CH2]C(N)C(=O)NCCO + [H]; 102.4
C-H: C[C](N)C(=O)NCCO + [H]; 84.8
N-H: CC([NH])C(=O)NCCO + [H]; 100.6
N-H: CC(N)C(=O)[N]CCO + [H]; 110.6
C-H: CC(N)C(=O)N[CH]CO + [H]; 94.1
C-H: CC(N)C(=O)NC[CH]O + [H]; 92.6
O-H: CC(N)C(=O)NCC[O] + [H]; 106.7